**Conformers of C=C[C@@H](C)OC(=O)Cc1ccc(C(F)(F)F)cc1 (computed, gas phase, atoms numbered as in the SMILES, hydrogens last, machine-learned potential, ±0.1 kcal/mol)**

conformer,shape,energy above the lowest (kcal/mol)
1,C1-C2-C3-C4 131°; C2-C3-O5-C6 84°; C3-O5-C6-O7 6°; O5-C6-C8-C9 87°; C6-C8-C9-C10 82°,0.00
2,C1-C2-C3-C4 131°; C2-C3-O5-C6 80°; C3-O5-C6-O7 8°; O5-C6-C8-C9 77°; C6-C8-C9-C10 -104°,0.00
3,C1-C2-C3-C4 119°; C2-C3-O5-C6 157°; C3-O5-C6-O7 -4°; O5-C6-C8-C9 -85°; C6-C8-C9-C10 98°,0.17
4,C1-C2-C3-C4 -124°; C2-C3-O5-C6 148°; C3-O5-C6-O7 2°; O5-C6-C8-C9 48°; C6-C8-C9-C10 79°,0.28
5,C1-C2-C3-C4 -126°; C2-C3-O5-C6 152°; C3-O5-C6-O7 2°; O5-C6-C8-C9 76°; C6-C8-C9-C10 77°,0.29